Conformers of C[Si](C)(C)[C@@H]1NC[C@H]1S(C)(=O)=O, calculated (gas phase, atoms numbered as in the SMILES, hydrogens last, from a machine-learned potential, ±0.1 kcal/mol)

conformer  shape                                  ΔE (kcal/mol)
1          C1-Si2-C5-N6 -178°; C7-C8-S9-C10 -72°  0.00
2          C1-Si2-C5-N6 175°; C7-C8-S9-C10 49°    0.36
3          C1-Si2-C5-N6 59°; C7-C8-S9-C10 172°    0.48
4          C1-Si2-C5-N6 62°; C7-C8-S9-C10 -69°    2.25